**Calculated conformers of NC[C@@H]1CNC1=O (gas phase, atoms numbered as in the SMILES, hydrogens last, ±0.1 kcal/mol)**

| conformer | shape | relative energy (kcal/mol) |
| --- | --- | --- |
| 1 | H8-N1-C2-C3 73°; N1-C2-C3-C4 51° | 0.00 |
| 2 | H8-N1-C2-C3 -178°; N1-C2-C3-C4 170° | 0.80 |
| 3 | H8-N1-C2-C3 65°; N1-C2-C3-C4 165° | 0.88 |
| 4 | H8-N1-C2-C3 -59°; N1-C2-C3-C4 54° | 1.26 |
| 5 | H8-N1-C2-C3 -174°; N1-C2-C3-C4 -76° | 1.92 |